## Calculated enthalpies of isomers (gas phase, 298.15 K, from a machine-learned potential, ±0.9 kJ/mol)

### C14H24

isomer,relative enthalpy (kJ/mol)
C1C[C@H]2CCC[C@H]2C[C@H]2CCC[C@@H]2C1,0
C1C[C@H]2CCC[C@H]2C[C@H]2CCC[C@H]2C1,5
C1C[C@H]2CCC[C@H]2C[C@@H]2CCC[C@@H]2C1,10
C1C[C@H]2CCC[C@H]2C[C@@H]2CCC[C@H]2C1,11

### C5H7NO

isomer,relative enthalpy (kJ/mol)
C=C[C@H]1N[C@@H]1C=O,0
C=C[C@H]1N[C@H]1C=O,4